Conformers (calculated, isolated molecules, atoms numbered as in the SMILES, hydrogens last, ±0.4 kJ/mol)

**CN(C)c1ccc(F)c2c(N)ncnc12**

conformer	shape	energy above the lowest (kJ/mol)
1	C1-N2-C4-C5 10°; C9-C10-N11-H24 -7°	0.0
2	C1-N2-C4-C5 -115°; C9-C10-N11-H24 -2°	7.8

**CN(C)c1ccc(NC(=O)[C@]23CN[C@H]2CSCN3)cc1**

conformer	shape	energy above the lowest (kJ/mol)
1	C1-N2-C4-C5 17°; C6-C7-N8-C9 1°; C7-N8-C9-O10 -2°; N8-C9-C11-C12 -99°	0.0
2	C1-N2-C4-C5 -19°; C6-C7-N8-C9 -1°; C7-N8-C9-O10 1°; N8-C9-C11-C12 -100°	1.5
3	C1-N2-C4-C5 161°; C6-C7-N8-C9 -2°; C7-N8-C9-O10 1°; N8-C9-C11-C12 -101°; hydrogen bond N8-H···N18 2.14 Å	5.1
4	C1-N2-C4-C5 -161°; C6-C7-N8-C9 -6°; C7-N8-C9-O10 0°; N8-C9-C11-C12 169°	11.0
5	C1-N2-C4-C5 48°; C6-C7-N8-C9 -176°; C7-N8-C9-O10 0°; N8-C9-C11-C12 -100°	11.4

**CN(C)c1ccc(NC(=O)c2cnon2)cc1**

conformer	shape	energy above the lowest (kJ/mol)
1	C1-N2-C4-C5 17°; C6-C7-N8-C9 -4°; C7-N8-C9-O10 0°; N8-C9-C11-C12 179°	0.0
2	C1-N2-C4-C5 -135°; C6-C7-N8-C9 4°; C7-N8-C9-O10 0°; N8-C9-C11-C12 -179°	1.5
3	C1-N2-C4-C5 -19°; C6-C7-N8-C9 176°; C7-N8-C9-O10 0°; N8-C9-C11-C12 -26°	28.9